Calculated bonds broken and formed (gas phase, 298.15 K, bond dissociation enthalpies in kJ/mol, ±1.9 kJ/mol):

NC=COC(F)(F)F + [H][H] → C=COC(F)(F)F + N
Broken: C-N in NC=COC(F)(F)F 441.9, H-H in [H][H] 435.4
Formed: C-H in C=COC(F)(F)F 481.0, N-H in N 448.6
ΔH = 877.3 - 929.6 = -52.3 kJ/mol

NCC=CC=O + OO → NCC(O)=CC=O + O
Broken: C-H in NCC=CC=O 454.4, O-O in OO 209.5
Formed: C-O in NCC(O)=CC=O 492.0, H-O in O 496.4
ΔH = 663.9 - 988.4 = -324.5 kJ/mol